# Geometry and vibrations, computed (gas phase, Å, at the energy minimum)

## C=C/C=C/S[C@H](C=C)B(O)O, C7H11BO2S

22
C=C/C=C/S[C@H](C=C)B(O)O C7H11BO2S
H 1.14 -0.44 -1.58
H 2.79 -1.85 1.41
H -0.49 -0.68 0.96
C -2.41 0.01 0.41
C 2.01 -0.21 0.35
C -4.50 -0.99 1.24
C -1.07 0.03 0.39
H 1.85 2.92 -0.43
C -3.16 -0.95 1.20
H 3.74 1.65 -2.88
O 3.14 0.96 -2.57
H -2.59 -1.66 1.78
H -5.10 -0.29 0.67
O 2.48 2.69 -1.12
H -5.03 -1.72 1.83
H 2.06 -2.22 -0.25
H -2.98 0.73 -0.17
B 2.36 1.40 -1.55
C 2.30 -1.50 0.51
H 2.25 0.50 1.14
S -0.17 1.26 -0.46
C 1.37 0.36 -0.88

Harmonic vibrations (cm^-1): 30, 53, 59, 67, 80, 143, 162, 195, 210, 268, 274, 347, 372, 409, 482, 500, 552, 599, 640, 644, 682, 768, 838, 851, 864, 916, 935, 954, 960, 961, 1017, 1027, 1030, 1047, 1124, 1156, 1178, 1254, 1258, 1309, 1320, 1323, 1368, 1449, 1450, 1457, 1617, 1677, 1677, 3080, 3142, 3147, 3150, 3153, 3157, 3161, 3240, 3246, 3828, 3852
Zero-point energy: 108.2 kcal/mol
Entropy at 298.15 K (vibrations below 60 cm^-1 counted as 60): 483.7 J/(mol K)
Rotational constants (GHz): 1.942, 0.403, 0.357

## C=C/C=C/S[C@H](C=C)C(=O)OC, C9H12O2S

24
C=C/C=C/S[C@H](C=C)C(=O)OC C9H12O2S
H -1.37 -2.55 -2.78
S 0.43 -1.46 0.61
H -4.38 -0.49 2.32
H 5.20 0.77 0.46
H -0.28 0.20 -1.94
C 4.55 1.63 0.49
H 2.59 2.38 0.53
C 3.22 1.50 0.50
C -3.67 0.13 1.78
H -4.19 0.81 1.12
H 5.02 2.61 0.51
C 2.55 0.22 0.46
C -0.72 -0.78 -1.83
C -0.93 -1.56 -2.88
C 1.21 0.10 0.49
O -1.81 1.02 0.17
H -3.06 0.70 2.47
H 3.16 -0.67 0.42
H -1.55 -2.16 -0.42
C -1.06 -1.19 -0.43
H 0.57 0.98 0.52
H -0.67 -1.24 -3.88
C -1.94 -0.18 0.27
O -2.86 -0.77 1.03

Harmonic vibrations (cm^-1): 27, 50, 60, 84, 95, 120, 150, 159, 180, 200, 237, 248, 297, 328, 371, 399, 449, 488, 617, 646, 689, 761, 818, 849, 860, 919, 927, 943, 958, 967, 967, 1013, 1030, 1045, 1168, 1178, 1186, 1192, 1224, 1242, 1259, 1311, 1319, 1321, 1359, 1450, 1463, 1480, 1497, 1508, 1616, 1678, 1690, 1782, 3068, 3105, 3147, 3148, 3152, 3153, 3161, 3164, 3185, 3185, 3242, 3246
Zero-point energy: 119.8 kcal/mol
Entropy at 298.15 K (vibrations below 60 cm^-1 counted as 60): 502.2 J/(mol K)
Rotational constants (GHz): 1.154, 0.426, 0.368

## C=C/C=C\S[C@H](C=C)C(=O)OC, C9H12O2S

24
C=C/C=C\S[C@H](C=C)C(=O)OC C9H12O2S
C 0.81 0.87 0.60
C 0.14 -2.04 -0.36
H -1.63 0.20 -4.29
C -0.85 -0.28 -1.83
H 0.66 -4.03 0.09
H 2.88 2.43 3.70
H 1.16 -1.72 -0.54
H 0.28 0.87 3.28
H 2.53 1.78 1.34
C 1.20 1.36 3.01
H -1.14 -3.62 0.16
O -2.07 0.03 -2.27
C 1.57 1.35 1.60
H 1.17 0.90 -0.42
C -2.09 0.78 -3.49
H -1.55 1.71 -3.37
C 1.96 1.93 3.95
S -0.82 0.28 0.83
O 0.17 0.00 -2.40
H -1.90 -1.41 -0.37
C -0.13 -3.29 -0.02
H 1.67 1.91 4.99
H -3.13 0.96 -3.70
C -0.91 -0.99 -0.50

Harmonic vibrations (cm^-1): 21, 50, 59, 87, 109, 118, 130, 154, 169, 196, 234, 277, 325, 345, 373, 401, 458, 607, 637, 650, 682, 751, 775, 795, 839, 924, 927, 944, 946, 963, 967, 1013, 1026, 1046, 1143, 1173, 1186, 1192, 1225, 1242, 1251, 1319, 1320, 1359, 1366, 1455, 1463, 1480, 1497, 1507, 1607, 1679, 1690, 1783, 3068, 3105, 3147, 3147, 3151, 3156, 3166, 3182, 3184, 3186, 3242, 3243
Zero-point energy: 120.0 kcal/mol
Entropy at 298.15 K (vibrations below 60 cm^-1 counted as 60): 499.9 J/(mol K)
Rotational constants (GHz): 1.285, 0.432, 0.371

## C=C/C=C/S[C@H](C=C)CN, C8H13NS

23
C=C/C=C/S[C@H](C=C)CN C8H13NS
C 0.31 2.52 0.10
H 0.55 3.19 2.08
H -0.93 2.12 1.78
C -0.04 2.61 1.39
H 1.64 -4.51 0.01
H -3.35 0.25 -1.40
S 0.68 0.44 -1.63
C -1.76 1.17 -0.52
H -0.58 2.38 -1.82
H 1.97 -4.48 1.83
C -0.42 1.74 -0.95
H 1.21 3.01 -0.24
H 1.04 0.03 0.74
C 1.16 -1.84 -0.23
N -2.46 0.62 -1.67
H -1.59 0.44 0.29
C 0.96 -0.52 -0.19
H -2.36 1.98 -0.11
C 1.72 -3.94 0.93
H 1.60 -2.07 1.88
C 1.51 -2.62 0.95
H -1.92 -0.14 -2.06
H 1.06 -2.38 -1.17

Harmonic vibrations (cm^-1): 36, 62, 86, 114, 143, 162, 205, 215, 260, 272, 287, 365, 384, 430, 488, 552, 603, 647, 726, 841, 853, 869, 917, 936, 943, 958, 963, 987, 1016, 1026, 1029, 1104, 1166, 1176, 1182, 1255, 1257, 1292, 1310, 1320, 1332, 1349, 1434, 1450, 1457, 1516, 1616, 1651, 1678, 1684, 2984, 3058, 3068, 3147, 3148, 3153, 3153, 3160, 3166, 3243, 3245, 3497, 3589
Zero-point energy: 121.8 kcal/mol
Entropy at 298.15 K (vibrations below 60 cm^-1 counted as 60): 456.2 J/(mol K)
Rotational constants (GHz): 1.591, 0.584, 0.528

## C=C/C=C\S[C@H](C=C)c1ccco1, C11H12OS

25
C=C/C=C\S[C@H](C=C)c1ccco1 C11H12OS
H -0.11 2.25 1.70
C 1.26 0.05 -0.90
S 0.69 1.62 -0.38
C -1.06 0.39 1.36
H 2.13 1.43 2.25
H -1.44 -0.49 -0.59
C 1.30 -0.35 -2.18
O -1.68 0.32 2.57
H 1.74 -1.32 -2.39
H 0.32 1.35 -3.11
H 2.26 -0.80 3.21
H -3.35 -0.68 3.29
C 1.31 0.73 2.13
C 0.81 0.41 -3.32
H -3.55 -1.64 0.74
C -2.81 -0.97 1.14
H 1.42 -0.94 -4.82
H 1.63 -0.59 -0.11
C 0.93 -0.01 -4.58
C 0.16 1.25 1.32
C 1.39 -0.49 2.65
H 0.54 0.58 -5.40
H 0.58 -1.20 2.54
C -1.71 -0.37 0.45
C -2.75 -0.52 2.42

Harmonic vibrations (cm^-1): 22, 44, 76, 97, 110, 120, 135, 176, 207, 257, 322, 337, 370, 420, 508, 587, 608, 630, 645, 663, 744, 750, 786, 801, 829, 835, 883, 901, 921, 941, 944, 946, 955, 974, 1017, 1024, 1033, 1093, 1108, 1139, 1164, 1207, 1234, 1248, 1261, 1319, 1320, 1344, 1363, 1417, 1450, 1455, 1548, 1606, 1638, 1677, 1684, 3041, 3147, 3148, 3154, 3163, 3169, 3181, 3243, 3244, 3261, 3273, 3292
Zero-point energy: 124.7 kcal/mol
Entropy at 298.15 K (vibrations below 60 cm^-1 counted as 60): 483.6 J/(mol K)
Rotational constants (GHz): 1.147, 0.432, 0.361

## C=C/C=C/S[C@H](N)C=C, C7H11NS

20
C=C/C=C/S[C@H](N)C=C C7H11NS
H -1.39 -1.95 -0.12
H 0.25 -0.53 -2.07
H -1.05 -3.71 -1.69
S 1.21 -0.62 0.11
C -0.06 3.01 1.47
C 0.72 -2.57 -1.67
C 0.02 -3.69 -1.83
H 1.79 -2.56 -1.83
N -1.26 -1.35 -0.93
H 0.55 1.10 2.32
H 0.51 -4.61 -2.13
H -0.57 4.69 2.66
H -0.05 3.17 3.58
C -0.24 3.66 2.63
C 0.37 1.63 1.39
H -1.63 -0.44 -0.69
H -0.25 3.53 0.54
H 0.38 1.51 -0.72
C 0.13 -1.26 -1.25
C 0.56 0.99 0.22

Harmonic vibrations (cm^-1): 33, 57, 87, 118, 151, 204, 256, 275, 303, 324, 381, 400, 476, 535, 637, 647, 752, 838, 857, 891, 909, 921, 955, 958, 962, 1022, 1028, 1046, 1145, 1172, 1206, 1250, 1263, 1310, 1320, 1325, 1408, 1450, 1455, 1617, 1662, 1678, 1692, 3046, 3125, 3148, 3154, 3158, 3161, 3173, 3247, 3254, 3497, 3586
Zero-point energy: 103.7 kcal/mol
Entropy at 298.15 K (vibrations below 60 cm^-1 counted as 60): 431.9 J/(mol K)
Rotational constants (GHz): 4.712, 0.514, 0.484